## Conformers (computed, isolated molecules, atoms numbered as in the SMILES, hydrogens last, from a machine-learned potential, ±0.1 kcal/mol)

### CO/C=C\C(=O)CO

conformer,shape,relative energy (kcal/mol)
1,C1-O2-C3-C4 180°; C3-C4-C5-O6 180°; C4-C5-C7-O8 -180°; C5-C7-O8-H16 0°; hydrogen bond O8-H···O6 1.97 Å,0.00
2,C1-O2-C3-C4 -180°; C3-C4-C5-O6 0°; C4-C5-C7-O8 180°; C5-C7-O8-H16 1°; hydrogen bond O8-H···O6 1.98 Å,2.29
3,C1-O2-C3-C4 16°; C3-C4-C5-O6 23°; C4-C5-C7-O8 -176°; C5-C7-O8-H16 0°; hydrogen bond O8-H···O6 1.99 Å,2.87
4,C1-O2-C3-C4 -177°; C3-C4-C5-O6 167°; C4-C5-C7-O8 -54°; C5-C7-O8-H16 76°,4.24

### CO/C=C/C(=O)COC

conformer,shape,relative energy (kcal/mol)
1,C1-O2-C3-C4 0°; C3-C4-C5-O6 0°; C4-C5-C7-O8 0°; C5-C7-O8-C9 -180°,0.00
2,C1-O2-C3-C4 -1°; C3-C4-C5-O6 -3°; C4-C5-C7-O8 -29°; C5-C7-O8-C9 -73°,0.09
3,C1-O2-C3-C4 0°; C3-C4-C5-O6 -175°; C4-C5-C7-O8 47°; C5-C7-O8-C9 67°,0.64
4,C1-O2-C3-C4 1°; C3-C4-C5-O6 2°; C4-C5-C7-O8 -176°; C5-C7-O8-C9 -74°,1.27
5,C1-O2-C3-C4 0°; C3-C4-C5-O6 -174°; C4-C5-C7-O8 46°; C5-C7-O8-C9 176°,1.61

### CO/C=C/C(=O)COC(C)=O

conformer,shape,relative energy (kcal/mol)
1,C1-O2-C3-C4 0°; C3-C4-C5-O6 -1°; C4-C5-C7-O8 -179°; C5-C7-O8-C9 74°; C7-O8-C9-C10 -171°,0.00
2,C1-O2-C3-C4 0°; C3-C4-C5-O6 -180°; C4-C5-C7-O8 179°; C5-C7-O8-C9 75°; C7-O8-C9-C10 -171°,0.58
3,C1-O2-C3-C4 0°; C3-C4-C5-O6 5°; C4-C5-C7-O8 16°; C5-C7-O8-C9 75°; C7-O8-C9-C10 -180°,0.81
4,C1-O2-C3-C4 0°; C3-C4-C5-O6 2°; C4-C5-C7-O8 -14°; C5-C7-O8-C9 173°; C7-O8-C9-C10 179°,1.13
5,C1-O2-C3-C4 1°; C3-C4-C5-O6 -162°; C4-C5-C7-O8 31°; C5-C7-O8-C9 66°; C7-O8-C9-C10 -179°,1.84

### CO/C=C/C(=O)CSC

conformer,shape,relative energy (kcal/mol)
1,C1-O2-C3-C4 0°; C3-C4-C5-O6 -3°; C4-C5-C7-S8 72°; C5-C7-S8-C9 62°,0.00
2,C1-O2-C3-C4 0°; C3-C4-C5-O6 176°; C4-C5-C7-S8 81°; C5-C7-S8-C9 63°,0.88
3,C1-O2-C3-C4 -177°; C3-C4-C5-O6 -3°; C4-C5-C7-S8 75°; C5-C7-S8-C9 63°,2.07
4,C1-O2-C3-C4 0°; C3-C4-C5-O6 0°; C4-C5-C7-S8 -178°; C5-C7-S8-C9 -66°,2.34
5,C1-O2-C3-C4 1°; C3-C4-C5-O6 -178°; C4-C5-C7-S8 174°; C5-C7-S8-C9 69°,2.84